## Calculated conformers (gas phase, atoms numbered as in the SMILES, hydrogens last, ±0.004 eV)

### O=CN1CCC(c2ccccc2)CC1

conformer	shape	relative energy (eV)
1	O1-C2-N3-C4 2°; C5-C6-C7-C8 -120°	0.000
2	O1-C2-N3-C4 -2°; C5-C6-C7-C8 69°	0.240
3	O1-C2-N3-C4 -178°; C5-C6-C7-C8 -111°	0.266
4	O1-C2-N3-C4 177°; C5-C6-C7-C8 97°	0.267

### C[C@H]1C[C@H]2NCN[C@]2(C[C@H]2CCCCN2CCCn2cncn2)C1

conformer	shape	relative energy (eV)
1	N7-C8-C9-C10 -89°; C8-C9-C10-C11 49°; C14-N15-C16-C17 138°; N15-C16-C17-C18 -61°; C16-C17-C18-N19 71°; C9 on C10 equatorial; C16 on N15 equatorial	0.000
2	N7-C8-C9-C10 43°; C8-C9-C10-C11 113°; C14-N15-C16-C17 80°; N15-C16-C17-C18 48°; C16-C17-C18-N19 58°; C9 on C10 equatorial; C16 on N15 equatorial	0.016
3	N7-C8-C9-C10 46°; C8-C9-C10-C11 113°; C14-N15-C16-C17 83°; N15-C16-C17-C18 74°; C16-C17-C18-N19 71°; C9 on C10 equatorial; C16 on N15 equatorial	0.034
4	N7-C8-C9-C10 -39°; C8-C9-C10-C11 -43°; C14-N15-C16-C17 -72°; N15-C16-C17-C18 179°; C16-C17-C18-N19 -62°; C9 on C10 equatorial; C16 on N15 equatorial	0.216

### C[C@H]1C[C@H]2NCN[C@]2(C[C@@H]2CCCCN2CCCn2cncn2)C1

conformer	shape	relative energy (eV)
1	N7-C8-C9-C10 -43°; C8-C9-C10-C11 -55°; C14-N15-C16-C17 -70°; N15-C16-C17-C18 -55°; C16-C17-C18-N19 85°; C9 on C10 equatorial; C16 on N15 equatorial	0.000
2	N7-C8-C9-C10 -44°; C8-C9-C10-C11 -62°; C14-N15-C16-C17 -77°; N15-C16-C17-C18 -70°; C16-C17-C18-N19 65°; C9 on C10 equatorial; C16 on N15 equatorial	0.037
3	N7-C8-C9-C10 -41°; C8-C9-C10-C11 -63°; C14-N15-C16-C17 75°; N15-C16-C17-C18 -179°; C16-C17-C18-N19 64°	0.296

### C[C@H]1C[C@H]2NCN[C@@]2(C[C@H]2CCCCN2CCCn2cncn2)C1

conformer	shape	relative energy (eV)
1	N7-C8-C9-C10 69°; C8-C9-C10-C11 174°; C14-N15-C16-C17 152°; N15-C16-C17-C18 -59°; C16-C17-C18-N19 -59°; C9 on C10 axial; C16 on N15 axial; hydrogen bond N7-H···N15 2.14 Å	0.000
2	N7-C8-C9-C10 -59°; C8-C9-C10-C11 167°; C14-N15-C16-C17 138°; N15-C16-C17-C18 -68°; C16-C17-C18-N19 -63°; C9 on C10 axial; C16 on N15 axial	0.065
3	N7-C8-C9-C10 -63°; C8-C9-C10-C11 144°; C14-N15-C16-C17 152°; N15-C16-C17-C18 -70°; C16-C17-C18-N19 -180°; C9 on C10 axial; C16 on N15 axial	0.101
4	N7-C8-C9-C10 58°; C8-C9-C10-C11 167°; C14-N15-C16-C17 70°; N15-C16-C17-C18 164°; C16-C17-C18-N19 -62°	0.167
5	N7-C8-C9-C10 -57°; C8-C9-C10-C11 149°; C14-N15-C16-C17 67°; N15-C16-C17-C18 161°; C16-C17-C18-N19 -61°	0.258

### C[C@H]1C[C@H]2NCN[C@@]2(C[C@@H]2CCCCN2CCCn2cncn2)C1

conformer	shape	relative energy (eV)
1	N7-C8-C9-C10 51°; C8-C9-C10-C11 -168°; C14-N15-C16-C17 -81°; N15-C16-C17-C18 -64°; C16-C17-C18-N19 -64°; C9 on C10 axial; C16 on N15 axial	0.000
2	N7-C8-C9-C10 -56°; C8-C9-C10-C11 -118°; C14-N15-C16-C17 55°; N15-C16-C17-C18 166°; C16-C17-C18-N19 -180°; C9 on C10 equatorial; C16 on N15 equatorial	0.277
3	N7-C8-C9-C10 -60°; C8-C9-C10-C11 -117°; C14-N15-C16-C17 -85°; N15-C16-C17-C18 -66°; C16-C17-C18-N19 177°; C9 on C10 equatorial; C16 on N15 equatorial	0.296
4	N7-C8-C9-C10 45°; C8-C9-C10-C11 55°; C14-N15-C16-C17 -67°; N15-C16-C17-C18 -168°; C16-C17-C18-N19 70°; C9 on C10 equatorial; C16 on N15 equatorial; hydrogen bond N7-H···N15 2.17 Å	0.306
5	N7-C8-C9-C10 -63°; C8-C9-C10-C11 -113°; C14-N15-C16-C17 -81°; N15-C16-C17-C18 -178°; C16-C17-C18-N19 -179°; C9 on C10 equatorial; C16 on N15 equatorial	0.336

### O=C(O)[C@H]1CCC(=O)[C@H](O)C1

conformer	shape	relative energy (eV)
1	O1-C2-O3-H12 0°; O1-C2-C4-C5 1°; C7-C9-O10-H19 3°; hydrogen bond O10-H···O8 2.02 Å	0.000
2	O1-C2-O3-H12 0°; O1-C2-C4-C5 -123°; C7-C9-O10-H19 4°; hydrogen bond O10-H···O8 2.03 Å	0.023
3	O1-C2-O3-H12 0°; O1-C2-C4-C5 -109°; C7-C9-O10-H19 71°	0.174
4	O1-C2-O3-H12 -1°; O1-C2-C4-C5 -29°; C7-C9-O10-H19 11°; hydrogen bond O10-H···O8 2.05 Å	0.178
5	O1-C2-O3-H12 -1°; O1-C2-C4-C5 -14°; C7-C9-O10-H19 70°	0.181